Computed bonds broken and formed (isolated molecules, 298.15 K, bond dissociation enthalpies in kcal/mol, from a machine-learned potential, ±0.4 kcal/mol)

NBCBr + BrBr → BrBCBr + NBr: ΔH 29.2 kcal/mol
  broken: B-N in NBCBr 141.5, Br-Br in BrBr 46.0
  formed: B-Br in BrBCBr 106.2, N-Br in NBr 52.1

NC(=O)CBCCl + Br → ClCBCBr + NC=O: ΔH 9.2 kcal/mol
  broken: C-C in NC(=O)CBCCl 80.7, Br-H in Br 87.2
  formed: C-Br in ClCBCBr 64.9, C-H in NC=O 93.8

O=C(O)CB[SiH3] + [H][H] → O=CO + CB[SiH3]: ΔH -3.1 kcal/mol
  broken: C-C in O=C(O)CB[SiH3] 84.7, H-H in [H][H] 104.1
  formed: C-H in O=CO 98.4, C-H in CB[SiH3] 93.5